Calculated tautomers (isolated molecules, 298.15 K, machine-learned potential, ±0.4 kcal/mol):

tautomer A	tautomer B	ΔH (A to B) (kcal/mol)	ΔG (A to B) (kcal/mol)
C=CC(C=C(C)O)=CO	C=CC(C=O)CC(C)=O	-8.6	-9.9
C=CC(=CO)CC(C)=O	C=CC(C=O)CC(C)=O	-0.7	-2.1
C=CC(C=O)CC(=C)O	C=CC(C=O)CC(C)=O	-11.8	-13.0
C=CC(=CO)CC(=C)O	C=CC(C=O)CC(C)=O	-14.3	-15.9
C=CC(=CO)N(C)C	C=CC(C=O)N(C)C	-1.4	-1.7
C=CC(C=O)NC(=C)O	C=CC(C=O)NC(C)=O	-25.3	-26.6
C=CC(=CO)NC(C)=O	C=CC(C=O)NC(C)=O	2.2	0.6
C=CC(=CO)NC(=C)O	C=CC(C=O)NC(C)=O	-24.2	-25.7
C=CC(C=O)N=C(C)O	C=CC(C=O)NC(C)=O	-13.0	-13.3
C=CC(=CO)S(C)(=O)=O	C=CC(C=O)S(C)(=O)=O	1.1	0.1
C=CC(=CO)S(C)=O	C=CC(C=O)S(C)=O	3.1	1.8
C=CC(C=O)=[N+]([O-])O	C=CC(C=O)[N+](=O)[O-]	1.7	-0.4
C=CC(=CO)[N+](=O)[O-]	C=CC(C=O)[N+](=O)[O-]	4.0	2.4
C=CC(N)=CO	C=CC(N)C=O	2.0	1.3
C=CC(=N)CO	C=CC(N)C=O	0.8	0.3
C=CC(=S)CO	C=CC(S)C=O	-3.3	-4.0
C=CC(S)=CO	C=CC(S)C=O	1.5	0.5